Dissociation curves (computed, isolated molecules, molecules kept rigid in the shapes that they have in contact, zero with the same shapes far apart, ±0.004 eV):

**C and c1ccc2ccccc2c1, C···C**

| distance (Å) | interaction energy (eV) |
| --- | --- |
| 3.11 | -0.023 |
| 3.31 | -0.072 |
| 3.51 | -0.085 |
| 3.71 | -0.081 |
| 3.91 | -0.070 |
| 4.21 | -0.053 |
| 4.51 | -0.038 |
| 5.01 | -0.022 |
| 5.51 | -0.012 |
| 6.51 | -0.005 |
| 7.51 | -0.002 |
| 9.51 | -0.001 |

**SC1=CCC1 and CBr, S···Br**

| distance (Å) | interaction energy (eV) |
| --- | --- |
| 3.61 | -0.106 |
| 3.81 | -0.164 |
| 4.01 | -0.178 |
| 4.21 | -0.169 |
| 4.41 | -0.151 |
| 4.71 | -0.120 |
| 5.01 | -0.091 |
| 5.51 | -0.056 |
| 6.01 | -0.034 |
| 7.01 | -0.013 |
| 8.01 | -0.006 |
| 10.01 | -0.002 |

**C#C[C@@](C)(N)O and CCl, H···Cl**

| distance (Å) | interaction energy (eV) |
| --- | --- |
| 1.99 | -0.078 |
| 2.19 | -0.206 |
| 2.39 | -0.234 |
| 2.59 | -0.219 |
| 2.79 | -0.189 |
| 3.09 | -0.141 |
| 3.39 | -0.102 |
| 3.89 | -0.058 |
| 4.39 | -0.033 |
| 5.39 | -0.012 |
| 6.39 | -0.005 |
| 8.39 | -0.001 |